## Computed isomers (gas phase, 298.15 K, machine-learned potential, ±0.2 kcal/mol)

### C13H15NO2

isomer: relative enthalpy (kcal/mol)
CC(=O)N/C(=C\Oc1ccccc1)C1CC1: 0.0
CC(=O)N/C(=C/Oc1ccccc1)C1CC1: 1.1

### C8H13NO3

C=C[C@@H](OC/C=C\N)OC(C)=O: 0.0
C=C[C@@H](OC/C=C/N)OC(C)=O: 1.7